Calculated conformers (isolated molecules, atoms numbered as in the SMILES, hydrogens last, ±0.004 eV)

NC[C@H]1CC[C@@H](Oc2ccccc2)CC1

{"conformer": "1", "shape": "H16-N1-C2-C3 73°; N1-C2-C3-C4 176°; C5-C6-O7-C8 -164°; C6-O7-C8-C9 -175°; C2 on C3 equatorial; O7 on C6 axial", "delta_e_ev": 0.000}
{"conformer": "2", "shape": "H16-N1-C2-C3 70°; N1-C2-C3-C4 64°; C5-C6-O7-C8 -161°; C6-O7-C8-C9 1°; C2 on C3 equatorial; O7 on C6 axial", "delta_e_ev": 0.007}
{"conformer": "3", "shape": "H16-N1-C2-C3 72°; N1-C2-C3-C4 -62°; C5-C6-O7-C8 -164°; C6-O7-C8-C9 7°; C2 on C3 equatorial; O7 on C6 axial", "delta_e_ev": 0.032}
{"conformer": "4", "shape": "H16-N1-C2-C3 -54°; N1-C2-C3-C4 175°; C5-C6-O7-C8 -76°; C6-O7-C8-C9 175°; C2 on C3 axial; O7 on C6 equatorial", "delta_e_ev": 0.072}
{"conformer": "5", "shape": "H16-N1-C2-C3 -54°; N1-C2-C3-C4 173°; C5-C6-O7-C8 -160°; C6-O7-C8-C9 -179°; C2 on C3 axial; O7 on C6 equatorial", "delta_e_ev": 0.073}

NC[C@H]1CC[C@H](S)CC1

{"conformer": "1", "shape": "H10-N1-C2-C3 69°; N1-C2-C3-C4 63°; C5-C6-S7-H20 -63°; C2 on C3 equatorial; S7 on C6 equatorial", "delta_e_ev": 0.000}
{"conformer": "2", "shape": "H10-N1-C2-C3 56°; N1-C2-C3-C4 62°; C5-C6-S7-H20 -64°; C2 on C3 equatorial; S7 on C6 equatorial", "delta_e_ev": 0.005}
{"conformer": "3", "shape": "H10-N1-C2-C3 174°; N1-C2-C3-C4 174°; C5-C6-S7-H20 -179°; C2 on C3 equatorial; S7 on C6 equatorial", "delta_e_ev": 0.008}
{"conformer": "4", "shape": "H10-N1-C2-C3 57°; N1-C2-C3-C4 63°; C5-C6-S7-H20 58°; C2 on C3 equatorial; S7 on C6 equatorial", "delta_e_ev": 0.013}
{"conformer": "5", "shape": "H10-N1-C2-C3 -56°; N1-C2-C3-C4 175°; C5-C6-S7-H20 59°; C2 on C3 equatorial; S7 on C6 equatorial", "delta_e_ev": 0.013}

NC[C@H]1CC[C@@H]([N+](=O)[O-])CC1

{"conformer": "1", "shape": "H12-N1-C2-C3 -170°; N1-C2-C3-C4 64°; C5-C6-N7-O8 -47°; C2 on C3 equatorial; N7 on C6 axial", "delta_e_ev": 0.000}
{"conformer": "2", "shape": "H12-N1-C2-C3 68°; N1-C2-C3-C4 60°; C5-C6-N7-O8 63°; C2 on C3 axial; N7 on C6 equatorial", "delta_e_ev": 0.016}
{"conformer": "3", "shape": "H12-N1-C2-C3 -66°; N1-C2-C3-C4 62°; C5-C6-N7-O8 61°; C2 on C3 axial; N7 on C6 equatorial", "delta_e_ev": 0.052}
{"conformer": "4", "shape": "H12-N1-C2-C3 56°; N1-C2-C3-C4 62°; C5-C6-N7-O8 60°; C2 on C3 equatorial; N7 on C6 axial", "delta_e_ev": 0.062}
{"conformer": "5", "shape": "H12-N1-C2-C3 59°; N1-C2-C3-C4 -62°; C5-C6-N7-O8 64°; C2 on C3 equatorial; N7 on C6 axial", "delta_e_ev": 0.074}

NC[C@H]1CC[C@H]([N+](=O)[O-])CC1

{"conformer": "1", "shape": "H12-N1-C2-C3 70°; N1-C2-C3-C4 62°; C5-C6-N7-O8 117°; C2 on C3 equatorial; N7 on C6 equatorial", "delta_e_ev": 0.000}
{"conformer": "2", "shape": "H12-N1-C2-C3 -56°; N1-C2-C3-C4 175°; C5-C6-N7-O8 118°; C2 on C3 equatorial; N7 on C6 equatorial", "delta_e_ev": 0.019}
{"conformer": "3", "shape": "H12-N1-C2-C3 -60°; N1-C2-C3-C4 -63°; C5-C6-N7-O8 119°; C2 on C3 equatorial; N7 on C6 equatorial", "delta_e_ev": 0.046}
{"conformer": "4", "shape": "H12-N1-C2-C3 -68°; N1-C2-C3-C4 171°; C5-C6-N7-O8 111°", "delta_e_ev": 0.245}
{"conformer": "5", "shape": "H12-N1-C2-C3 -77°; N1-C2-C3-C4 -68°; C5-C6-N7-O8 109°", "delta_e_ev": 0.257}